**Computed reaction enthalpies from bond strengths (isolated molecules, 298.15 K, bond dissociation enthalpies in kJ/mol, ±2 kJ/mol)**

N#CCC(=O)Nc1cccc(C#N)c1 + hydrogen ([H][H]) → CC(=O)Nc1cccc(C#N)c1 + hydrogen cyanide (C#N): ΔH -21.9 kJ/mol
  broken: C-C in N#CCC(=O)Nc1cccc(C#N)c1 481.2, H-H in hydrogen ([H][H]) 435.4
  formed: C-H in CC(=O)Nc1cccc(C#N)c1 410.2, C-H in hydrogen cyanide (C#N) 528.3

CCC1CCCC(C)C1 + water (O) → CCC1CCCC(CO)C1 + hydrogen ([H][H]): ΔH 92.6 kJ/mol
  broken: C-H in CCC1CCCC(C)C1 425.4, O-H in water (O) 496.4
  formed: C-O in CCC1CCCC(CO)C1 393.8, H-H in hydrogen ([H][H]) 435.4